Acidities (calculated, isolated molecules, 298.15 K, machine-learned potential, ±0.019 eV):

CSN1CC1C(C)=O:

| ion formed | atom | deprotonation enthalpy (eV) |
| --- | --- | --- |
| [CH2-]C(=O)C1CN1SC | C | 15.685 |
| CSN1C[C-]1C(C)=O | C | 16.043 |

CSN1CC1S:

| ion formed | atom | deprotonation enthalpy (eV) |
| --- | --- | --- |
| CSN1CC1[S-] | S | 14.879 |